# Electron affinities of radicals, computed (isolated molecules, 298.15 K, ±0.5 kcal/mol)

radical	anion	electron affinity (kcal/mol)
N#C[CH]CN=CCC#N	N#C[CH-]CN=CCC#N	48.1
N#C[CH]C=NCCC#N	N#C[CH-]C=NCCC#N	62.8